Bond lengths and angles (calculated, gas phase, atoms numbered as in the SMILES, hydrogens last)

CSNC(=O)NCc1ccccc1

bond	length (Å)
C1-S2	1.804
S2-N3	1.679
N3-C4	1.397
C4=O5	1.218
C4-N6	1.358
N6-C7	1.454
C7-C8	1.508
C8:C9	1.393
C9:C10	1.392
C10:C11	1.389
C11:C12	1.393
C12:C13	1.390
C13:C8	1.397
C1-H14	1.087
C1-H15	1.089
C1-H16	1.090
N3-H17	1.008
N6-H18	1.008
C7-H19	1.089
C7-H20	1.087
C9-H21	1.083
C10-H22	1.081
C11-H23	1.081
C12-H24	1.081
C13-H25	1.082

angle	value (degrees)
C1-S2-N3	102.4
S2-N3-C4	124.5
N3-C4-O5	120.2
N3-C4-N6	115.2
O5-C4-N6	124.5
C4-N6-C7	119.7
N6-C7-C8	111.8
C7-C8-C9	120.8
C7-C8-C13	120.0
C9-C8-C13	119.1
C8-C9-C10	120.7
C9-C10-C11	119.9
C10-C11-C12	119.8
C11-C12-C13	120.2

C=C(NC[C@H]1S[C@@H]1O)[C@H]1N[C@H]1NC(C)=O

bond	length (Å)
C1=C2	1.340
C2-N3	1.390
N3-C4	1.444
C4-C5	1.500
C5-S6	1.834
S6-C7	1.820
C7-O8	1.381
C2-C9	1.487
C9-N10	1.469
N10-C11	1.452
C11-N12	1.425
N12-C13	1.357
C13-C14	1.504
C13=O15	1.223
C7-C5	1.474
C11-C9	1.484
C1-H16	1.078
C1-H17	1.079
N3-H18	1.014
C4-H19	1.094
C4-H20	1.099
C5-H21	1.084
C7-H22	1.081
O8-H23	0.962
C9-H24	1.083
N10-H25	1.012
C11-H26	1.081
N12-H27	1.005
C14-H28	1.088
C14-H29	1.088
C14-H30	1.087

angle	value (degrees)
C1-C2-N3	125.8
C1-C2-C9	122.2
N3-C2-C9	111.9
C2-N3-C4	117.9
N3-C4-C5	110.3
C4-C5-S6	116.7
C4-C5-C7	120.3
S6-C5-C7	65.7
C5-S6-C7	47.6
S6-C7-O8	119.6
S6-C7-C5	66.7
O8-C7-C5	121.6
C2-C9-N10	117.7
C2-C9-C11	120.6

CN(C)[C@H]1CO[C@H]2CCNC[C@]2(NN)C1

bond	length (Å)
C1-N2	1.456
N2-C3	1.454
N2-C4	1.474
C4-C5	1.526
C5-O6	1.415
O6-C7	1.424
C7-C8	1.511
C8-C9	1.532
C9-N10	1.460
N10-C11	1.456
C11-C12	1.533
C12-N13	1.467
N13-N14	1.433
C12-C15	1.535
C15-C4	1.535
C12-C7	1.529
C1-H16	1.089
C1-H17	1.088
C1-H18	1.101
C3-H19	1.089
C3-H20	1.101
C3-H21	1.087
C4-H22	1.104
C5-H23	1.086
C5-H24	1.098
C7-H25	1.102
C8-H26	1.089
C8-H27	1.092
C9-H28	1.089
C9-H29	1.094
N10-H30	1.013
C11-H31	1.094
C11-H32	1.090
N13-H33	1.014
N14-H34	1.016
N14-H35	1.010
C15-H36	1.094
C15-H37	1.089

angle	value (degrees)
C1-N2-C3	109.0
C1-N2-C4	109.4
C3-N2-C4	114.1
N2-C4-C5	114.4
N2-C4-C15	110.6
C5-C4-C15	108.1
C4-C5-O6	113.4
C5-O6-C7	109.9
O6-C7-C8	110.4
O6-C7-C12	110.5
C8-C7-C12	112.3
C7-C8-C9	108.6
C8-C9-N10	114.3
C9-N10-C11	111.6

CN(C)[C@H]1CO[C@H]2CCNC[C@@]2(NN)C1

bond	length (Å)
C1-N2	1.452
N2-C3	1.452
N2-C4	1.465
C4-C5	1.521
C5-O6	1.409
O6-C7	1.426
C7-C8	1.516
C8-C9	1.525
C9-N10	1.461
N10-C11	1.456
C11-C12	1.536
C12-N13	1.471
N13-N14	1.429
C12-C15	1.537
C15-C4	1.534
C12-C7	1.538
C1-H16	1.087
C1-H17	1.102
C1-H18	1.089
C3-H19	1.089
C3-H20	1.102
C3-H21	1.087
C4-H22	1.106
C5-H23	1.086
C5-H24	1.098
C7-H25	1.096
C8-H26	1.091
C8-H27	1.091
C9-H28	1.090
C9-H29	1.091
N10-H30	1.014
C11-H31	1.088
C11-H32	1.095
N13-H33	1.015
N14-H34	1.013
N14-H35	1.010
C15-H36	1.093
C15-H37	1.093

angle	value (degrees)
C1-N2-C3	109.4
C1-N2-C4	114.1
C3-N2-C4	110.2
N2-C4-C5	114.0
N2-C4-C15	111.6
C5-C4-C15	106.8
C4-C5-O6	112.2
C5-O6-C7	111.2
O6-C7-C8	107.2
O6-C7-C12	109.9
C8-C7-C12	112.5
C7-C8-C9	111.5
C8-C9-N10	112.6
C9-N10-C11	110.2

CN(C)[C@H]1CO[C@@H]2CCNC[C@@]2(NN)C1

bond	length (Å)
C1-N2	1.455
N2-C3	1.456
N2-C4	1.463
C4-C5	1.532
C5-O6	1.417
O6-C7	1.420
C7-C8	1.511
C8-C9	1.532
C9-N10	1.459
N10-C11	1.455
C11-C12	1.532
C12-N13	1.469
N13-N14	1.429
C12-C15	1.529
C15-C4	1.529
C12-C7	1.526
C1-H16	1.086
C1-H17	1.103
C1-H18	1.088
C3-H19	1.088
C3-H20	1.102
C3-H21	1.086
C4-H22	1.108
C5-H23	1.098
C5-H24	1.086
C7-H25	1.101
C8-H26	1.090
C8-H27	1.091
C9-H28	1.089
C9-H29	1.094
N10-H30	1.013
C11-H31	1.090
C11-H32	1.094
N13-H33	1.014
N14-H34	1.010
N14-H35	1.016
C15-H36	1.089
C15-H37	1.094

angle	value (degrees)
C1-N2-C3	108.7
C1-N2-C4	111.4
C3-N2-C4	111.5
N2-C4-C5	110.2
N2-C4-C15	111.5
C5-C4-C15	109.0
C4-C5-O6	112.4
C5-O6-C7	111.2
O6-C7-C8	110.2
O6-C7-C12	109.9
C8-C7-C12	112.3
C7-C8-C9	108.8
C8-C9-N10	114.1
C9-N10-C11	111.6

CC(=O)Nc1cccc(C(C)(C)C)c1

bond	length (Å)
C1-C2	1.511
C2=O3	1.216
C2-N4	1.369
N4-C5	1.408
C5:C6	1.398
C6:C7	1.383
C7:C8	1.394
C8:C9	1.392
C9-C10	1.526
C10-C11	1.526
C10-C12	1.533
C10-C13	1.533
C9:C14	1.400
C14:C5	1.391
C1-H15	1.089
C1-H16	1.090
C1-H17	1.085
N4-H18	1.005
C6-H19	1.083
C7-H20	1.081
C8-H21	1.079
C11-H22	1.090
C11-H23	1.090
C11-H24	1.090
C12-H25	1.089
C12-H26	1.091
C12-H27	1.090
C13-H28	1.091
C13-H29	1.090
C13-H30	1.089
C14-H31	1.076

angle	value (degrees)
C1-C2-O3	122.1
C1-C2-N4	113.7
O3-C2-N4	124.1
C2-N4-C5	129.0
N4-C5-C6	117.0
N4-C5-C14	123.1
C6-C5-C14	119.9
C5-C6-C7	119.6
C6-C7-C8	120.6
C7-C8-C9	120.3
C8-C9-C10	122.8
C8-C9-C14	118.9
C10-C9-C14	118.3
C9-C10-C11	112.2